Conformers, computed (gas phase, atoms numbered as in the SMILES, hydrogens last, from a machine-learned potential, ±0.1 kcal/mol)

CP(C)[C@@]12CNCN(B(O)O)[C@@H]1CCC[C@@H]2F:

{"conformer": "1", "shape": "C1-P2-C4-C5 -169°; C7-N8-B9-O10 6°; N8-B9-O10-H29 -179°; N8-B9-O11-H30 6°; P2 on C4 axial; C16 on C4 equatorial; B9 on N8 equatorial; C13 on C12 axial; P2 on C4 equatorial; C5 on C4 axial; N8 on C12 equatorial; F17 on C16 equatorial", "energy_above_the_lowest_kcal_per_mol": 0.00}
{"conformer": "2", "shape": "C1-P2-C4-C5 -108°; C7-N8-B9-O10 -173°; N8-B9-O10-H29 -178°; N8-B9-O11-H30 -2°; P2 on C4 axial; C16 on C4 equatorial; B9 on N8 equatorial; C13 on C12 axial; P2 on C4 equatorial; C5 on C4 axial; N8 on C12 equatorial; F17 on C16 equatorial", "energy_above_the_lowest_kcal_per_mol": 2.05}
{"conformer": "3", "shape": "C1-P2-C4-C5 -168°; C7-N8-B9-O10 -168°; N8-B9-O10-H29 13°; N8-B9-O11-H30 11°; P2 on C4 axial; C16 on C4 equatorial; B9 on N8 equatorial; C13 on C12 axial; P2 on C4 equatorial; C5 on C4 axial; N8 on C12 equatorial; F17 on C16 equatorial", "energy_above_the_lowest_kcal_per_mol": 3.82}
{"conformer": "4", "shape": "C1-P2-C4-C5 -97°; C7-N8-B9-O10 4°; N8-B9-O10-H29 180°; N8-B9-O11-H30 -178°; P2 on C4 axial; C16 on C4 equatorial; B9 on N8 equatorial; C13 on C12 axial; P2 on C4 equatorial; C5 on C4 axial; N8 on C12 equatorial; F17 on C16 equatorial", "energy_above_the_lowest_kcal_per_mol": 4.18}
{"conformer": "5", "shape": "C1-P2-C4-C5 179°; C7-N8-B9-O10 4°; N8-B9-O10-H29 180°; N8-B9-O11-H30 -178°", "energy_above_the_lowest_kcal_per_mol": 9.11}

CP(C)[C@@]12CNCN(B(O)O)[C@@H]1CCC[C@H]2F:

{"conformer": "1", "shape": "C1-P2-C4-C5 -22°; C7-N8-B9-O10 162°; N8-B9-O10-H29 -24°; N8-B9-O11-H30 175°; P2 on C4 axial; C16 on C4 equatorial; B9 on N8 axial; C13 on C12 axial; P2 on C4 equatorial; C5 on C4 axial; N8 on C12 equatorial; F17 on C16 axial", "energy_above_the_lowest_kcal_per_mol": 0.00}
{"conformer": "2", "shape": "C1-P2-C4-C5 -28°; C7-N8-B9-O10 -170°; N8-B9-O10-H29 -175°; N8-B9-O11-H30 9°; P2 on C4 axial; C16 on C4 equatorial; B9 on N8 equatorial; C13 on C12 axial; P2 on C4 equatorial; C5 on C4 axial; N8 on C12 equatorial; F17 on C16 axial", "energy_above_the_lowest_kcal_per_mol": 2.71}
{"conformer": "3", "shape": "C1-P2-C4-C5 87°; C7-N8-B9-O10 179°; N8-B9-O10-H29 178°; N8-B9-O11-H30 177°; P2 on C4 axial; C16 on C4 equatorial; B9 on N8 equatorial; C13 on C12 axial; P2 on C4 equatorial; C5 on C4 axial; N8 on C12 equatorial; F17 on C16 axial", "energy_above_the_lowest_kcal_per_mol": 2.73}

CP(C)[C@@]12CNCN(B(O)O)[C@H]1CCC[C@@H]2F:

{"conformer": "1", "shape": "C1-P2-C4-C5 159°; C7-N8-B9-O10 169°; N8-B9-O10-H29 179°; N8-B9-O11-H30 2°; P2 on C4 axial; C16 on C4 equatorial; B9 on N8 axial; C13 on C12 equatorial; P2 on C4 axial; C5 on C4 equatorial; N8 on C12 equatorial; F17 on C16 axial", "energy_above_the_lowest_kcal_per_mol": 0.00}
{"conformer": "2", "shape": "C1-P2-C4-C5 53°; C7-N8-B9-O10 173°; N8-B9-O10-H29 -178°; N8-B9-O11-H30 -176°; P2 on C4 axial; C16 on C4 equatorial; B9 on N8 axial; C13 on C12 equatorial; P2 on C4 axial; C5 on C4 equatorial; N8 on C12 equatorial; F17 on C16 axial", "energy_above_the_lowest_kcal_per_mol": 0.67}
{"conformer": "3", "shape": "C1-P2-C4-C5 144°; C7-N8-B9-O10 2°; N8-B9-O10-H29 28°; N8-B9-O11-H30 -177°; P2 on C4 axial; C16 on C4 equatorial; B9 on N8 axial; C13 on C12 equatorial; P2 on C4 axial; C5 on C4 equatorial; N8 on C12 equatorial; F17 on C16 axial", "energy_above_the_lowest_kcal_per_mol": 0.79}
{"conformer": "4", "shape": "C1-P2-C4-C5 160°; C7-N8-B9-O10 1°; N8-B9-O10-H29 -179°; N8-B9-O11-H30 2°; P2 on C4 axial; C16 on C4 equatorial; B9 on N8 equatorial; C13 on C12 equatorial; P2 on C4 axial; C5 on C4 equatorial; N8 on C12 equatorial; F17 on C16 axial", "energy_above_the_lowest_kcal_per_mol": 3.40}

CP(C)[C@@]12CNCN(B(O)O)[C@H]1CCC[C@H]2F:

{"conformer": "1", "shape": "C1-P2-C4-C5 144°; C7-N8-B9-O10 179°; N8-B9-O10-H29 -2°; N8-B9-O11-H30 -177°; P2 on C4 axial; C16 on C4 equatorial; B9 on N8 axial; C13 on C12 equatorial; P2 on C4 axial; C5 on C4 equatorial; N8 on C12 equatorial; F17 on C16 equatorial", "energy_above_the_lowest_kcal_per_mol": 0.00}
{"conformer": "2", "shape": "C1-P2-C4-C5 71°; C7-N8-B9-O10 172°; N8-B9-O10-H29 -7°; N8-B9-O11-H30 179°; P2 on C4 axial; C16 on C4 equatorial; B9 on N8 equatorial; C13 on C12 equatorial; P2 on C4 axial; C5 on C4 equatorial; N8 on C12 equatorial; F17 on C16 equatorial", "energy_above_the_lowest_kcal_per_mol": 0.66}
{"conformer": "3", "shape": "C1-P2-C4-C5 27°; C7-N8-B9-O10 -2°; N8-B9-O10-H29 176°; N8-B9-O11-H30 177°; P2 on C4 axial; C16 on C4 equatorial; B9 on N8 equatorial; C13 on C12 equatorial; P2 on C4 axial; C5 on C4 equatorial; N8 on C12 equatorial; F17 on C16 equatorial", "energy_above_the_lowest_kcal_per_mol": 1.64}
{"conformer": "4", "shape": "C1-P2-C4-C5 29°; C7-N8-B9-O10 174°; N8-B9-O10-H29 0°; N8-B9-O11-H30 -8°; P2 on C4 axial; C16 on C4 equatorial; B9 on N8 equatorial; C13 on C12 equatorial; P2 on C4 axial; C5 on C4 equatorial; N8 on C12 equatorial; F17 on C16 equatorial", "energy_above_the_lowest_kcal_per_mol": 4.63}
{"conformer": "5", "shape": "C1-P2-C4-C5 29°; C7-N8-B9-O10 7°; N8-B9-O10-H29 18°; N8-B9-O11-H30 6°; P2 on C4 axial; C16 on C4 equatorial; B9 on N8 equatorial; C13 on C12 equatorial; P2 on C4 axial; C5 on C4 equatorial; N8 on C12 equatorial; F17 on C16 equatorial", "energy_above_the_lowest_kcal_per_mol": 4.70}

CP(C)[C@@]12CNc3n[nH]c([Si](C)(C)C)c3[C@]1(N)CCS2:

{"conformer": "1", "shape": "C1-P2-C4-C5 46°; N9-C10-Si11-C12 -15°; C15-C16-N17-H40 55°", "energy_above_the_lowest_kcal_per_mol": 0.00}
{"conformer": "2", "shape": "C1-P2-C4-C5 44°; N9-C10-Si11-C12 103°; C15-C16-N17-H40 53°", "energy_above_the_lowest_kcal_per_mol": 0.37}

CP(C)[C@@]12COCC[C@@H]1[C@@H]1CCCC[C@@H]1C2:

{"conformer": "1", "shape": "C1-P2-C4-C5 -80°", "energy_above_the_lowest_kcal_per_mol": 0.00}
{"conformer": "2", "shape": "C1-P2-C4-C5 165°", "energy_above_the_lowest_kcal_per_mol": 0.81}
{"conformer": "3", "shape": "C1-P2-C4-C5 41°", "energy_above_the_lowest_kcal_per_mol": 1.36}
{"conformer": "4", "shape": "C1-P2-C4-C5 163°", "energy_above_the_lowest_kcal_per_mol": 1.50}
{"conformer": "5", "shape": "C1-P2-C4-C5 40°", "energy_above_the_lowest_kcal_per_mol": 2.07}